# Conformers, computed (isolated molecules, atoms numbered as in the SMILES, hydrogens last, from a machine-learned potential, ±0.004 eV)

## CC(C)(C)C(=O)CC(=O)Cl

{"conformer": "1", "shape": "C1-C2-C5-O6 -14°; C2-C5-C7-C8 158°; C5-C7-C8-O9 107°", "relative_energy_ev": 0.000}
{"conformer": "2", "shape": "C1-C2-C5-O6 -107°; C2-C5-C7-C8 96°; C5-C7-C8-O9 -1°", "relative_energy_ev": 0.017}
{"conformer": "3", "shape": "C1-C2-C5-O6 21°; C2-C5-C7-C8 -173°; C5-C7-C8-O9 96°", "relative_energy_ev": 0.028}
{"conformer": "4", "shape": "C1-C2-C5-O6 25°; C2-C5-C7-C8 -64°; C5-C7-C8-O9 111°", "relative_energy_ev": 0.039}
{"conformer": "5", "shape": "C1-C2-C5-O6 0°; C2-C5-C7-C8 119°; C5-C7-C8-O9 -66°", "relative_energy_ev": 0.081}

## CCC[C@@H](Cl)CCl

{"conformer": "1", "shape": "C1-C2-C3-C4 177°; C2-C3-C4-Cl5 65°; C3-C4-C6-Cl7 67°", "relative_energy_ev": 0.000}
{"conformer": "2", "shape": "C1-C2-C3-C4 59°; C2-C3-C4-Cl5 61°; C3-C4-C6-Cl7 67°", "relative_energy_ev": 0.011}
{"conformer": "3", "shape": "C1-C2-C3-C4 177°; C2-C3-C4-Cl5 64°; C3-C4-C6-Cl7 172°", "relative_energy_ev": 0.062}
{"conformer": "4", "shape": "C1-C2-C3-C4 58°; C2-C3-C4-Cl5 59°; C3-C4-C6-Cl7 172°", "relative_energy_ev": 0.066}
{"conformer": "5", "shape": "C1-C2-C3-C4 177°; C2-C3-C4-Cl5 -66°; C3-C4-C6-Cl7 168°", "relative_energy_ev": 0.089}

## CC(=O)Nc1cnc(N(C)CBr)cc1N

{"conformer": "1", "shape": "C1-C2-N4-C5 -175°; C2-N4-C5-C6 132°; N7-C8-N9-C10 172°; C8-N9-C11-Br12 80°; C13-C14-N15-H27 -12°; hydrogen bond N15-H···O3 1.92 Å", "relative_energy_ev": 0.000}
{"conformer": "2", "shape": "C1-C2-N4-C5 174°; C2-N4-C5-C6 -133°; N7-C8-N9-C10 -26°; C8-N9-C11-Br12 76°; C13-C14-N15-H27 143°; hydrogen bond N15-H···O3 1.93 Å", "relative_energy_ev": 0.015}
{"conformer": "3", "shape": "C1-C2-N4-C5 173°; C2-N4-C5-C6 -133°; N7-C8-N9-C10 -24°; C8-N9-C11-Br12 75°; C13-C14-N15-H27 143°; hydrogen bond N15-H···O3 1.93 Å", "relative_energy_ev": 0.017}
{"conformer": "4", "shape": "C1-C2-N4-C5 -7°; C2-N4-C5-C6 -78°; N7-C8-N9-C10 172°; C8-N9-C11-Br12 80°; C13-C14-N15-H27 164°", "relative_energy_ev": 0.101}
{"conformer": "5", "shape": "C1-C2-N4-C5 -173°; C2-N4-C5-C6 49°; N7-C8-N9-C10 175°; C8-N9-C11-Br12 80°; C13-C14-N15-H27 -153°", "relative_energy_ev": 0.144}

## CC(C)CC(=O)CS(C)(=O)=O

{"conformer": "1", "shape": "C1-C2-C4-C5 70°; C2-C4-C5-O6 11°; C4-C5-C7-S8 94°; C5-C7-S8-C9 67°", "relative_energy_ev": 0.000}
{"conformer": "2", "shape": "C1-C2-C4-C5 -72°; C2-C4-C5-O6 -4°; C4-C5-C7-S8 95°; C5-C7-S8-C9 69°", "relative_energy_ev": 0.009}
{"conformer": "3", "shape": "C1-C2-C4-C5 -171°; C2-C4-C5-O6 -105°; C4-C5-C7-S8 -116°; C5-C7-S8-C9 -66°", "relative_energy_ev": 0.047}
{"conformer": "4", "shape": "C1-C2-C4-C5 60°; C2-C4-C5-O6 8°; C4-C5-C7-S8 94°; C5-C7-S8-C9 69°", "relative_energy_ev": 0.058}

## C/N=C(/CCCO)[N+](=O)[O-]

{"conformer": "1", "shape": "N2-C3-C4-C5 88°; C3-C4-C5-C6 -49°; C4-C5-C6-O7 -51°; C5-C6-O7-H20 77°; N2-C3-N8-O9 -110°; hydrogen bond O7-H···N2 2.22 Å", "relative_energy_ev": 0.000}
{"conformer": "2", "shape": "N2-C3-C4-C5 -7°; C3-C4-C5-C6 -73°; C4-C5-C6-O7 -61°; C5-C6-O7-H20 173°; N2-C3-N8-O9 85°", "relative_energy_ev": 0.034}
{"conformer": "3", "shape": "N2-C3-C4-C5 116°; C3-C4-C5-C6 179°; C4-C5-C6-O7 -62°; C5-C6-O7-H20 -179°; N2-C3-N8-O9 111°", "relative_energy_ev": 0.059}
{"conformer": "4", "shape": "N2-C3-C4-C5 -130°; C3-C4-C5-C6 60°; C4-C5-C6-O7 -68°; C5-C6-O7-H20 172°; N2-C3-N8-O9 40°", "relative_energy_ev": 0.072}
{"conformer": "5", "shape": "N2-C3-C4-C5 87°; C3-C4-C5-C6 -180°; C4-C5-C6-O7 60°; C5-C6-O7-H20 179°; N2-C3-N8-O9 -119°", "relative_energy_ev": 0.086}

## C/N=C(\CCCO)[N+](=O)[O-]

{"conformer": "1", "shape": "N2-C3-C4-C5 120°; C3-C4-C5-C6 -56°; C4-C5-C6-O7 -56°; C5-C6-O7-H20 -177°; N2-C3-N8-O9 -41°", "relative_energy_ev": 0.000}
{"conformer": "2", "shape": "N2-C3-C4-C5 83°; C3-C4-C5-C6 -172°; C4-C5-C6-O7 63°; C5-C6-O7-H20 -178°; N2-C3-N8-O9 -149°", "relative_energy_ev": 0.025}
{"conformer": "3", "shape": "N2-C3-C4-C5 80°; C3-C4-C5-C6 53°; C4-C5-C6-O7 54°; C5-C6-O7-H20 -161°; N2-C3-N8-O9 -59°", "relative_energy_ev": 0.048}
{"conformer": "4", "shape": "N2-C3-C4-C5 -84°; C3-C4-C5-C6 174°; C4-C5-C6-O7 -62°; C5-C6-O7-H20 -76°; N2-C3-N8-O9 153°", "relative_energy_ev": 0.059}
{"conformer": "5", "shape": "N2-C3-C4-C5 -127°; C3-C4-C5-C6 63°; C4-C5-C6-O7 -64°; C5-C6-O7-H20 -180°; N2-C3-N8-O9 28°", "relative_energy_ev": 0.095}